Proton affinities of OCOCBr (computed, isolated molecules, 298.15 K, ±0.4 kcal/mol):

ion formed,atom,proton affinity (kcal/mol)
OC[OH+]CBr,O,180.6